**Proton affinities, calculated (gas phase, 298.15 K, machine-learned potential, ±0.5 kcal/mol)**

**C#Cc1cnc(C=O)cn1**

ion formed: atom | proton affinity (kcal/mol)
- C#Cc1cnc(C=O)c[nH+]1: N | 206.5
- C#Cc1c[nH+]c(C=O)cn1: N | 206.3
- C#Cc1cnc(C=[OH+])cn1: O | 195.4

**C#Cc1cnc(CN)cn1**

- C#Cc1c[nH+]c(CN)cn1: N | 222.5
- C#Cc1cnc(C[NH3+])cn1: N | 220.8
- C#Cc1cnc(CN)c[nH+]1: N | 218.8

**C#Cc1cnc(Cc2ccccc2)cn1**

- C#Cc1c[nH+]c(Cc2ccccc2)cn1: N | 220.0
- C#Cc1cnc(Cc2ccccc2)c[nH+]1: N | 218.1

**C#Cc1cnc(Cl)cn1**

- C#Cc1cnc(Cl)c[nH+]1: N | 206.2
- C#Cc1c[nH+]c(Cl)cn1: N | 203.3